## Enthalpies of homolysis (computed, gas phase, 298.15 K, ±0.5 kcal/mol)

### CC#CCN(C)N=O

bond: radicals formed, enthalpy of homolysis (kcal/mol)
C-C: [CH3] + [C]#CCN(C)N=O, 126.6
C-C: [C]#CC + [CH2]N(C)N=O, 111.5
C-N: [CH2]C#CC + C[N]N=O, 55.7
C-N: CC#CC[N]N=O + [CH3], 69.5
N-N: CC#CC[N]C + [N]=O, 46.3
C-H: [CH2]C#CCN(C)N=O + [H], 91.5
C-H: CC#C[CH]N(C)N=O + [H], 79.4
C-H: [CH2]N(CC#CC)N=O + [H], 90.4

### CC(=O)CCN(C)N=O

C-C: [CH3] + CN(CC[C]=O)N=O, 86.0
C-C: C[C]=O + [CH2]CN(C)N=O, 85.6
C-C: [CH2]C(C)=O + [CH2]N(C)N=O, 75.1
C-N: [CH2]CC(C)=O + C[N]N=O, 70.8
C-N: CC(=O)CC[N]N=O + [CH3], 70.2
N-N: C[N]CCC(C)=O + [N]=O, 46.9
C-H: [CH2]C(=O)CCN(C)N=O + [H], 96.4
C-H: CC(=O)[CH]CN(C)N=O + [H], 94.6
C-H: CC(=O)C[CH]N(C)N=O + [H], 90.9
C-H: [CH2]N(CCC(C)=O)N=O + [H], 90.5

### CC(=O)CN(C)N=O

C-C: [CH3] + CN(C[C]=O)N=O, 86.1
C-C: C[C]=O + [CH2]N(C)N=O, 72.0
C-N: [CH2]C(C)=O + C[N]N=O, 62.7
C-N: CC(=O)C[N]N=O + [CH3], 70.3
N-N: C[N]CC(C)=O + [N]=O, 45.8
C-H: [CH2]C(=O)CN(C)N=O + [H], 96.9
C-H: CC(=O)[CH]N(C)N=O + [H], 83.3
C-H: [CH2]N(CC(C)=O)N=O + [H], 90.9

### CC(=O)NCN(C)N=O

C-C: [CH3] + CN(CN[C]=O)N=O, 89.9
C-N: C[C]=O + CN(C[NH])N=O, 98.4
C-N: CC([NH])=O + [CH2]N(C)N=O, 87.9
C-N: [CH2]NC(C)=O + C[N]N=O, 65.9
C-N: CC(=O)NC[N]N=O + [CH3], 71.8
N-N: C[N]CNC(C)=O + [N]=O, 47.3
C-H: [CH2]C(=O)NCN(C)N=O + [H], 98.3
N-H: CC(=O)[N]CN(C)N=O + [H], 109.7
C-H: CC(=O)N[CH]N(C)N=O + [H], 87.3
C-H: [CH2]N(CNC(C)=O)N=O + [H], 91.0